# Computed conformers (gas phase, atoms numbered as in the SMILES, hydrogens last, ±0.1 kcal/mol)

## CCc1ccc2cc(CS[C@@H]3S[C@@H]4OCC[C@@H]4[C@H]3O)ccc2c1

conformer  shape                                                                                               relative energy (kcal/mol)
1          C1-C2-C3-C4 -72°; C7-C8-C9-S10 -122°; C8-C9-S10-C11 65°; C9-S10-C11-S12 47°; C17-C18-O19-H42 -178°  0.00
2          C1-C2-C3-C4 -76°; C7-C8-C9-S10 -122°; C8-C9-S10-C11 66°; C9-S10-C11-S12 46°; C17-C18-O19-H42 -177°  0.01
3          C1-C2-C3-C4 75°; C7-C8-C9-S10 50°; C8-C9-S10-C11 72°; C9-S10-C11-S12 55°; C17-C18-O19-H42 -175°     1.37
4          C1-C2-C3-C4 74°; C7-C8-C9-S10 -110°; C8-C9-S10-C11 56°; C9-S10-C11-S12 -96°; C17-C18-O19-H42 177°   2.73

## CCc1ccc2cc(CS[C@@H]3S[C@H]4OCC[C@@H]4[C@@H]3O)ccc2c1

conformer  shape                                                                                                 relative energy (kcal/mol)
1          C1-C2-C3-C4 -75°; C7-C8-C9-S10 110°; C8-C9-S10-C11 -56°; C9-S10-C11-S12 -148°; C17-C18-O19-H42 -157°  0.00
2          C1-C2-C3-C4 179°; C7-C8-C9-S10 111°; C8-C9-S10-C11 -56°; C9-S10-C11-S12 -148°; C17-C18-O19-H42 -157°  0.43
3          C1-C2-C3-C4 74°; C7-C8-C9-S10 -66°; C8-C9-S10-C11 -54°; C9-S10-C11-S12 -151°; C17-C18-O19-H42 -155°   0.80
4          C1-C2-C3-C4 -75°; C7-C8-C9-S10 62°; C8-C9-S10-C11 57°; C9-S10-C11-S12 -168°; C17-C18-O19-H42 -136°    1.29
5          C1-C2-C3-C4 71°; C7-C8-C9-S10 55°; C8-C9-S10-C11 55°; C9-S10-C11-S12 -169°; C17-C18-O19-H42 -135°     1.31

## C[S@@](=O)[C@@H]1COC(=O)[C@@H]1c1cccs1

conformer  shape                                  relative energy (kcal/mol)
1          C1-S2-C4-C5 -159°; C7-C9-C10-C11 -31°  0.00
2          C1-S2-C4-C5 -160°; C7-C9-C10-C11 151°  0.74
3          C1-S2-C4-C5 -173°; C7-C9-C10-C11 128°  2.01
4          C1-S2-C4-C5 -73°; C7-C9-C10-C11 -25°   2.03
5          C1-S2-C4-C5 -76°; C7-C9-C10-C11 -25°   3.01

## C[S@@](=O)[C@@H]1COC(=O)[C@H]1c1cccs1

conformer  shape                                   relative energy (kcal/mol)
1          C1-S2-C4-C5 -59°; C7-C9-C10-C11 -125°   0.00
2          C1-S2-C4-C5 -166°; C7-C9-C10-C11 -114°  0.10
3          C1-S2-C4-C5 58°; C7-C9-C10-C11 4°       0.62
4          C1-S2-C4-C5 -166°; C7-C9-C10-C11 -9°    0.75
5          C1-S2-C4-C5 -166°; C7-C9-C10-C11 -108°  1.30